**Geometry (calculated, gas phase, Å, at the energy minimum)**

30
C14H16
H 1.70 2.41 -1.28
H 1.25 -1.66 -3.21
C 1.26 1.48 -0.92
C 1.68 0.34 -1.50
H -2.00 5.33 2.79
C 0.69 -3.27 -1.91
H -1.05 -5.17 -0.35
H 0.35 -5.40 0.70
H -1.57 1.95 1.94
C -2.51 5.02 1.89
C 0.70 -2.77 0.43
C 0.04 -5.09 -0.30
H -0.32 0.72 0.37
C 0.24 1.61 0.11
H 0.45 -5.80 -1.02
C 1.09 -1.96 -2.19
H 2.38 0.42 -2.32
H -0.71 3.31 2.67
H -3.29 5.67 1.51
H 0.50 3.67 0.44
C -0.05 2.77 0.71
C 1.27 -1.03 -1.16
C -2.20 3.88 1.27
C 0.49 -3.69 -0.60
H 1.28 -0.78 0.97
C 1.08 -1.46 0.15
C -1.13 2.93 1.73
H 0.55 -3.97 -2.72
H 0.58 -3.08 1.46
H -2.73 3.60 0.37
SMILES: C=CC/C=C/C=C\c1ccc(C)cc1

30
C14H16
H -0.01 -5.61 0.86
C 1.26 0.50 0.21
H -2.54 2.95 -3.71
C -0.23 -2.90 0.92
C -1.87 3.56 -0.33
H -0.76 1.10 0.13
C 1.10 -0.92 0.51
H 2.28 0.85 0.11
C -0.39 3.75 -0.44
C 0.80 -5.15 1.41
C 2.15 -3.07 0.95
H 3.22 -1.25 0.57
H -3.65 3.38 -1.61
H 1.58 3.07 -0.38
C 0.91 -3.68 1.08
H -0.05 4.74 -0.71
H -2.11 2.73 0.33
C -0.14 -1.55 0.63
H 1.72 -5.67 1.18
H -0.89 3.06 -2.89
C 2.24 -1.71 0.67
H -1.21 -3.36 1.00
C 0.54 2.80 -0.27
H -1.05 -0.98 0.51
H 3.05 -3.65 1.07
H 0.60 -5.29 2.48
C -2.57 3.34 -1.65
C 0.27 1.41 0.04
H -2.31 4.45 0.14
C -1.96 3.11 -2.81
SMILES: C=CC/C=C\C=C\c1ccc(C)cc1

27
C13H13Cl
C 0.41 0.89 1.26
C 0.36 -2.26 -3.04
C -0.04 1.69 2.23
C -2.39 0.81 2.03
H 2.50 1.36 1.55
H -1.84 2.82 2.44
H 0.66 2.33 2.76
H 0.02 0.68 -1.42
H 1.99 -3.64 -2.81
C 0.44 -0.28 -1.70
H -3.60 2.15 0.94
C 2.35 0.10 -0.10
C -0.20 -1.06 -2.65
H -1.12 -0.73 -3.11
H -4.03 0.36 0.78
C 1.82 0.81 0.90
H -0.29 0.26 0.73
Cl -0.43 -3.24 -4.23
H 3.13 -2.24 -1.11
H -2.21 -0.23 2.27
C 1.56 -2.70 -2.49
C -3.39 1.12 1.21
C 1.64 -0.70 -1.11
H -1.52 1.71 3.75
C -1.48 1.81 2.66
C 2.20 -1.91 -1.54
H 3.44 0.08 -0.18
SMILES: C=CC/C=C/C=C\c1ccc(Cl)cc1

27
C13H13Cl
H 3.21 -1.32 -1.14
C -1.19 3.30 2.37
C 2.28 -1.81 -1.38
C 1.08 -1.08 -1.31
H -1.45 3.12 0.27
C -0.91 0.46 0.50
C -0.11 -1.73 -1.65
H -0.25 1.58 3.14
H -1.34 4.37 2.50
C -0.11 -3.08 -2.00
H 0.05 3.15 4.06
H -2.62 0.67 1.68
H 0.44 2.07 -0.02
C 1.13 0.34 -0.94
H -1.03 -3.58 -2.27
Cl 1.08 -5.46 -2.46
H 2.00 0.88 -1.29
C 0.24 1.02 -0.19
C -1.88 2.69 1.18
C -1.84 1.20 1.13
H -1.03 -1.18 -1.66
C -0.42 2.64 3.24
H 3.21 -3.71 -1.76
C 1.09 -3.78 -2.03
H -2.93 3.02 1.19
H -1.00 -0.62 0.54
C 2.29 -3.15 -1.72
SMILES: C=CC/C=C\C=C/c1ccc(Cl)cc1

29
C13H13NO2
C 1.39 1.97 -0.67
H -1.09 -4.33 2.23
H 0.84 -0.60 0.16
C -1.23 -5.09 0.26
C -0.59 3.26 -0.20
C -1.05 -1.55 0.63
H -0.59 -7.05 -0.20
C 0.09 4.43 -0.51
C -1.38 -3.97 1.24
H -2.11 -1.38 0.73
H -1.78 0.97 0.24
C -0.23 -0.42 0.27
O 1.55 6.63 -1.13
C 0.05 2.01 -0.27
C -0.70 -6.27 0.55
H -2.43 -3.67 1.31
C 1.42 4.34 -0.90
H -1.62 3.31 0.11
H 3.11 3.10 -1.31
C -0.55 -2.78 0.87
O 3.30 5.46 -1.61
C 2.08 3.12 -0.99
C -0.72 0.82 0.09
H -1.55 -4.88 -0.76
H -0.39 5.40 -0.45
H 1.89 1.02 -0.75
H 0.51 -2.94 0.77
H -0.36 -6.50 1.55
N 2.14 5.57 -1.24
SMILES: C=CC/C=C/C=C/c1ccc([N+](=O)[O-])cc1